Isomers of C11H15N5O2S3 (computed, gas phase, 298.15 K, ±0.3 kcal/mol)

isomer: ΔH relative to the lowest isomer listed (kcal/mol)
CC[C@H](O[C@H](C(=O)c1ncns1)c1nnns1)SC(C)C: 0.0
CC[C@H](O[C@@H](C(=O)c1ncns1)c1nnns1)SC(C)C: 0.1